## Conformers (calculated, gas phase, atoms numbered as in the SMILES, hydrogens last, ±0.1 kcal/mol)

### NN[C@H]1C[C@H]2SC[C@@H]21

conformer: shape | energy above the lowest (kcal/mol)
- 1: H9-N1-N2-C3 -86°; N1-N2-C3-C4 -168° | 0.00
- 2: H9-N1-N2-C3 -31°; N1-N2-C3-C4 64° | 0.73
- 3: H9-N1-N2-C3 -158°; N1-N2-C3-C4 -175° | 0.77
- 4: H9-N1-N2-C3 154°; N1-N2-C3-C4 70° | 1.14
- 5: H9-N1-N2-C3 93°; N1-N2-C3-C4 -45° | 1.14

### NN[C@H]1C[C@@H]2SC[C@H]12

- 1: H9-N1-N2-C3 -31°; N1-N2-C3-C4 178° | 0.00
- 2: H9-N1-N2-C3 -85°; N1-N2-C3-C4 78° | 0.38
- 3: H9-N1-N2-C3 -84°; N1-N2-C3-C4 -177° | 0.44
- 4: H9-N1-N2-C3 -159°; N1-N2-C3-C4 72° | 1.28

### N#C[C@H](c1nnsn1)[C@H](CC(=O)N1CCCC1)C1NCCN1

- 1: C2-C3-C4-N5 154°; C2-C3-C9-C10 59°; C3-C9-C10-C11 78°; C9-C10-C11-O12 32°; C10-C11-N13-C14 10° | 0.00
- 2: C2-C3-C4-N5 149°; C2-C3-C9-C10 55°; C3-C9-C10-C11 145°; C9-C10-C11-O12 0°; C10-C11-N13-C14 -1°; hydrogen bond N22-H···O12 2.08 Å | 0.45
- 3: C2-C3-C4-N5 121°; C2-C3-C9-C10 -53°; C3-C9-C10-C11 158°; C9-C10-C11-O12 -1°; C10-C11-N13-C14 176°; hydrogen bond N22-H···O12 1.95 Å | 1.70
- 4: C2-C3-C4-N5 -81°; C2-C3-C9-C10 -38°; C3-C9-C10-C11 -50°; C9-C10-C11-O12 -18°; C10-C11-N13-C14 -4° | 1.98
- 5: C2-C3-C4-N5 -18°; C2-C3-C9-C10 62°; C3-C9-C10-C11 171°; C9-C10-C11-O12 94°; C10-C11-N13-C14 0°; hydrogen bond N19-H···O12 2.13 Å | 2.65

### CC(=O)N(C)CBr

- 1: C1-C2-N4-C5 -171°; C2-N4-C6-Br7 -83° | 0.00
- 2: C1-C2-N4-C5 14°; C2-N4-C6-Br7 -90° | 0.74

### OCC/C=C/c1cccc(Br)c1

- 1: H13-O1-C2-C3 -51°; O1-C2-C3-C4 64°; C2-C3-C4-C5 -107°; C4-C5-C6-C7 -166° | 0.00
- 2: H13-O1-C2-C3 -51°; O1-C2-C3-C4 64°; C2-C3-C4-C5 -105°; C4-C5-C6-C7 -10° | 0.13

### NNc1ncccc1NC(=O)Nc1ccccc1

- 1: H19-N1-N2-C3 81°; N1-N2-C3-N4 -130°; C7-C8-N9-C10 -17°; C8-N9-C10-O11 8°; N9-C10-N12-C13 9° | 0.00
- 2: H19-N1-N2-C3 19°; N1-N2-C3-N4 7°; C7-C8-N9-C10 -19°; C8-N9-C10-O11 -7°; N9-C10-N12-C13 9° | 0.46
- 3: H19-N1-N2-C3 76°; N1-N2-C3-N4 -132°; C7-C8-N9-C10 -10°; C8-N9-C10-O11 -1°; N9-C10-N12-C13 177° | 0.68
- 4: H19-N1-N2-C3 94°; N1-N2-C3-N4 -2°; C7-C8-N9-C10 7°; C8-N9-C10-O11 9°; N9-C10-N12-C13 -178° | 1.01
- 5: H19-N1-N2-C3 26°; N1-N2-C3-N4 7°; C7-C8-N9-C10 -126°; C8-N9-C10-O11 -8°; N9-C10-N12-C13 177°; hydrogen bond N2-H···O11 1.97 Å | 1.37